Heats of reaction (computed, gas phase, 298.15 K, ±0.03 eV)

reaction: heat of reaction (eV); Gibbs energy of reaction (eV); log10 K
- NCNC(=O)NCC(=O)O + chlorine (ClCl) ⇌ NC(Cl)NC(=O)NCC(=O)O + hydrogen chloride (Cl): -1.385; -1.311; 22.2
- NCNC(=O)NCCl + water (O) ⇌ NCCl + NCNC(=O)O: -0.019; -0.093; 1.6
- NCNC(=O)NCF + chlorine (ClCl) ⇌ NCNC(=O)NC(F)Cl + hydrogen chloride (Cl): -1.295; -1.264; 21.4
- NCNC(=O)N[N+](=O)[O-] + water (O) ⇌ NCNC(=O)O + N[N+](=O)[O-]: -0.140; -0.198; 3.3